A distorted molecule, computed positions (Å) and forces (eV/Å, ±0.009). Atoms in the order of the SMILES, hydrogens last

CN(C)/C=C/[C@@H]1C[C@@H]1[Si](C)(C)C

Energy above the relaxed shape: 1.488 eV

{"atoms": ["C", "N", "C", "C", "C", "C", "C", "C", "Si", "C", "C", "C", "H", "H", "H", "H", "H", "H", "H", "H", "H", "H", "H", "H", "H", "H", "H", "H", "H", "H", "H", "H", "H"],
 "positions": [[0.045, 1.394, 3.808], [0.487, 1.203, 2.441], [1.532, 2.113, 2.031], [-0.527, 0.969, 1.522], [-0.561, 1.358, 0.238], [-1.61, 0.923, -0.716], [-2.374, -0.348, -0.529], [-1.374, -0.246, -1.666], [0.19, -1.257, -1.706], [-0.061, -2.623, -2.962], [0.585, -2.035, -0.054], [1.566, -0.426, -2.472], [-0.402, 2.382, 3.969], [-0.696, 0.637, 4.055], [0.892, 1.281, 4.483], [2.289, 2.156, 2.811], [1.155, 3.129, 1.849], [1.998, 1.751, 1.117], [-1.326, 0.352, 1.915], [0.214, 2.003, -0.156], [-2.175, 1.734, -1.162], [-3.426, -0.348, -0.775], [-2.109, -0.981, 0.305], [-1.83, -0.107, -2.642], [-0.302, -2.219, -3.946], [-0.878, -3.281, -2.664], [0.839, -3.232, -3.063], [0.8, -1.288, 0.711], [1.462, -2.68, -0.153], [-0.24, -2.657, 0.3], [1.417, 0.285, -3.214], [1.825, 0.601, -1.529], [2.535, -0.781, -2.365]],
 "forces": [[0.027, 0.006, 0.007], [-0.002, 0.002, -0.024], [-0.017, 0.007, 0.021], [0.034, 0.023, -0.047], [0.02, 0.014, 0.042], [-0.058, 0.025, 0.0], [0.03, 0.009, 0.01], [0.159, 0.13, -0.057], [-1.284, -1.396, -0.059], [-0.507, -0.387, 0.231], [0.189, 0.139, -0.017], [0.951, 4.707, 4.54], [0.0, 0.002, 0.002], [-0.013, -0.011, 0.009], [-0.014, 0.007, -0.007], [0.0, 0.0, 0.0], [-0.002, -0.009, 0.002], [0.008, -0.005, -0.02], [-0.025, -0.018, 0.02], [-0.011, -0.015, 0.001], [0.009, -0.017, 0.014], [0.028, -0.01, -0.019], [0.003, -0.004, 0.017], [0.012, -0.017, 0.009], [0.009, 0.053, 0.016], [-0.057, -0.155, -0.116], [0.015, 0.036, 0.033], [0.004, -0.019, 0.021], [-0.028, 0.013, 0.002], [-0.007, 0.042, -0.065], [-0.253, 0.617, -1.958], [-0.871, -2.576, -2.068], [1.652, -1.192, -0.538]]}